Acidities, calculated (isolated molecules, 298.15 K, ±0.019 eV):

**Oc1c[nH]c(C(F)(F)F)n1**

| ion formed | atom | deprotonation enthalpy (eV) |
| --- | --- | --- |
| Oc1c[n-]c(C(F)(F)F)n1 | N | 14.465 |
| [O-]c1c[nH]c(C(F)(F)F)n1 | O | 15.090 |

**Oc1c[nH]c(Cl)n1**

| ion formed | atom | deprotonation enthalpy (eV) |
| --- | --- | --- |
| Oc1c[n-]c(Cl)n1 | N | 14.663 |
| [O-]c1c[nH]c(Cl)n1 | O | 15.241 |

**Oc1c[nH]c(F)n1**

| ion formed | atom | deprotonation enthalpy (eV) |
| --- | --- | --- |
| Oc1c[n-]c(F)n1 | N | 14.707 |
| [O-]c1c[nH]c(F)n1 | O | 15.265 |

**Oc1c[nH]c(O)n1**

| ion formed | atom | deprotonation enthalpy (eV) |
| --- | --- | --- |
| [O-]c1nc(O)c[nH]1 | O | 14.777 |
| Oc1c[n-]c(O)n1 | N | 15.037 |
| [O-]c1c[nH]c(O)n1 | O | 15.451 |